## Geometry and vibrations of O=C(N[C@]12CS[C@H]3CCC[C@H]3[C@H]1CCS2)n1cccn1, C14H19N3OS2, computed (isolated molecules, Å, at the energy minimum)

Vibrational wavenumbers, cm⁻¹: 26, 47, 65, 72, 110, 118, 141, 167, 175, 178, 210, 230, 256, 277, 299, 324, 351, 370, 408, 442, 494, 526, 537, 586, 601, 610, 642, 660, 677, 712, 725, 748, 757, 769, 780, 793, 839, 858, 877, 881, 896, 908, 913, 930, 931, 950, 968, 977, 988, 1014, 1033, 1054, 1056, 1066, 1072, 1097, 1101, 1138, 1142, 1163, 1189, 1206, 1214, 1232, 1239, 1244, 1256, 1267, 1281, 1290, 1298, 1302, 1308, 1322, 1334, 1342, 1351, 1367, 1379, 1389, 1406, 1432, 1462, 1476, 1482, 1490, 1493, 1501, 1519, 1555, 1564, 1782, 2999, 3040, 3042, 3064, 3066, 3069, 3073, 3074, 3079, 3094, 3098, 3107, 3125, 3130, 3136, 3253, 3274, 3294, 3539
Zero-point energy: 203.4 kcal/mol
Entropy at 298.15 K (vibrations below 60 cm^-1 counted as 60): 560.7 J/(mol K)
Rotational constants (GHz): 0.446, 0.228, 0.179

39
O=C(N[C@]12CS[C@H]3CCC[C@H]3[C@H]1CCS2)n1cccn1
O -2.210 -1.785 0.486
H 1.682 3.978 -2.203
H -1.329 0.027 -3.192
C 0.906 1.786 0.130
C -2.671 -1.899 3.261
H 2.232 3.491 0.501
S 0.245 -2.682 -1.355
H 3.025 2.979 -1.683
H -0.612 2.078 -1.287
C -0.561 -0.550 -2.673
C 1.265 1.824 -2.246
H -0.525 -1.166 5.602
H 2.005 1.044 -2.419
N -0.533 -1.230 3.526
H 0.785 2.028 -3.202
H -3.528 -2.184 2.679
H -0.887 -2.570 -3.453
H 0.629 3.892 -0.106
C 1.928 -0.789 -0.391
C -0.352 -0.025 -1.257
N -0.041 -1.184 0.916
C -1.298 -1.525 1.241
H 0.587 -0.955 1.676
C -1.099 -1.371 4.714
C -0.961 -2.009 -2.524
C -2.445 -1.792 4.608
C 1.450 3.177 -0.188
H -1.337 0.007 -0.789
C 0.437 -1.092 -0.452
H 2.457 -1.607 0.101
H 2.304 -0.713 -1.408
H 0.363 -0.483 -3.250
C 1.942 3.079 -1.648
H -1.961 -2.109 -2.105
N -1.508 -1.557 2.647
S 2.312 0.702 0.564
H 0.208 1.781 0.967
C 0.237 1.391 -1.189
H -3.141 -1.988 5.403